# Calculated bonds broken and formed (gas phase, 298.15 K, bond dissociation enthalpies in kJ/mol, ±2 kJ/mol)

Cc1ccc(CCC(Cl)C(F)(F)F)cc1 + chlorine (ClCl) → FC(F)(F)C(Cl)CCl + Cc1ccc(CCl)cc1; broken C-C in Cc1ccc(CCC(Cl)C(F)(F)F)cc1 332, Cl-Cl in chlorine (ClCl) 242; formed C-Cl in FC(F)(F)C(Cl)CCl 342, C-Cl in Cc1ccc(CCl)cc1 300; ΔH 574 - 642 = -68 kJ/mol

alanine (CC(N)C(=O)O) + ammonia (N) → NCC(N)C(=O)O + hydrogen ([H][H]); broken C-H in alanine (CC(N)C(=O)O) 429, N-H in ammonia (N) 449; formed C-N in NCC(N)C(=O)O 374, H-H in hydrogen ([H][H]) 435; ΔH 878 - 809 = 69 kJ/mol